## Calculated tautomers (gas phase, 298.15 K, ±0.016 eV)

tautomer A	tautomer B	ΔH (A to B) (eV)	ΔG (A to B) (eV)
O=C([SiH3])C1CC1	OC([SiH3])=C1CC1	0.711	0.720
NC1=CC2CCC1C2	N=C1CC2CCC1C2	-0.347	-0.341
OC1=CC2CCC1C2	O=C1CC2CCC1C2	-0.735	-0.742
O=C(O)C1C2CCCC21	OC(O)=C1C2CCCC12	1.668	1.622